Bonds broken and formed, calculated (isolated molecules, 298.15 K, bond dissociation enthalpies in kJ/mol, ±2 kJ/mol)

COCc1cnco1 + [H][H] → COC + c1cocn1
Broken: C-C in COCc1cnco1 455.0, H-H in [H][H] 435.4
Formed: C-H in COC 402.0, C-H in c1cocn1 508.3
ΔH = 890.4 - 910.3 = -19.9 kJ/mol

BrCC=Cc1cccc(Cc2ccccc2)c1 + Cl → ClC(c1ccccc1)c1cccc(C=CCBr)c1 + [H][H]
Broken: C-H in BrCC=Cc1cccc(Cc2ccccc2)c1 348.0, Cl-H in Cl 431.1
Formed: C-Cl in ClC(c1ccccc1)c1cccc(C=CCBr)c1 275.8, H-H in [H][H] 435.4
ΔH = 779.1 - 711.2 = 67.9 kJ/mol